Isomers, computed (isolated molecules, 298.15 K, machine-learned potential, ±1 kJ/mol)

C14H15F3O:

| isomer | enthalpy above the lowest of these (kJ/mol) |
| --- | --- |
| C=C[C@@H](O)C[C@@H](C=C)c1ccc(C(F)(F)F)cc1 | 0.0 |
| C=C[C@@H](O)C[C@H](C=C)c1ccc(C(F)(F)F)cc1 | 2.6 |

C11H19NO:

| isomer | enthalpy above the lowest of these (kJ/mol) |
| --- | --- |
| CN(C)[C@@H]1CCC(=O)[C@@H](C2CC2)C1 | 0.0 |
| CN(C)[C@@H]1CCC(=O)[C@H](C2CC2)C1 | 4.7 |

C8H7NS:

| isomer | enthalpy above the lowest of these (kJ/mol) |
| --- | --- |
| N#C/C=C/Cc1cccs1 | 0.0 |
| N#C/C=C\Cc1cccs1 | 0.5 |

C9H19BClNO3:

| isomer | enthalpy above the lowest of these (kJ/mol) |
| --- | --- |
| CN(C)CO[C@@H]1C[C@H](Cl)C[C@@H](B(O)O)C1 | 2.6 |
| CN(C)CO[C@@H]1C[C@H](Cl)C[C@H](B(O)O)C1 | 10.3 |
| CN(C)CO[C@@H]1C[C@@H](Cl)C[C@H](B(O)O)C1 | 0.0 |
| CN(C)CO[C@@H]1C[C@@H](Cl)C[C@@H](B(O)O)C1 | 7.8 |